Vibrations of C/C=C/c1ccc(/C=C/[C@@H]2C[C@H](SC)N2)cc1NCc1nnno1, C17H21N5OS (calculated, gas phase, harmonic)

Frequencies (harmonic, cm-1): 10, 23, 29, 34, 37, 44, 62, 78, 96, 110, 117, 137, 150, 159, 171, 198, 210, 231, 240, 259, 279, 290, 319, 353, 359, 371, 425, 440, 451, 464, 520, 549, 560, 569, 617, 643, 653, 663, 679, 694, 732, 740, 760, 775, 791, 807, 815, 833, 847, 859, 888, 927, 947, 962, 966, 968, 968, 980, 989, 992, 1000, 1013, 1032, 1042, 1044, 1070, 1077, 1094, 1104, 1104, 1128, 1169, 1174, 1212, 1219, 1234, 1236, 1256, 1275, 1286, 1297, 1314, 1319, 1327, 1336, 1340, 1348, 1354, 1369, 1375, 1385, 1404, 1419, 1438, 1464, 1478, 1486, 1488, 1489, 1499, 1500, 1502, 1560, 1583, 1616, 1658, 1700, 1704, 3012, 3025, 3032, 3047, 3078, 3090, 3092, 3121, 3127, 3128, 3133, 3138, 3150, 3153, 3158, 3158, 3173, 3188, 3203, 3530, 3560
Zero-point energy: 9.898 eV
Entropy at 298.15 K (vibrations below 60 cm^-1 counted as 60): 690.3 J/(mol K)
Rotational constants (GHz): 0.344, 0.082, 0.070